Computed reaction energies (gas phase, 298.15 K, ±0.7 kcal/mol)

reaction,type,reaction enthalpy (kcal/mol)
NC(=O)C1CCN(Br)C(=O)C1 -> N#CC1CCN(Br)C(=O)C1 + O,reverse of the addition of water to the C≡N bond,19.3
N#CC1CCN(Br)C(=O)C1Cl + Cl -> N#CC1CCN(Br)C(=O)C1 + ClCl,reverse of the chlorination of a saturated carbon,25.1
C#N + CC1CCN(C(=O)O)C(=O)C1 -> N#CC1CCN(C(=O)O)C(=O)C1 + C,reverse of the exchange of groups with methane,-5.4
N#CC1CCN(C(=O)O)C(=O)C1Cl + Cl -> N#CC1CCN(C(=O)O)C(=O)C1 + ClCl,reverse of the chlorination of a saturated carbon,22.6
NC(=O)C1CCN(C(F)(F)F)C(=O)C1 -> N#CC1CCN(C(F)(F)F)C(=O)C1 + O,reverse of the addition of water to the C≡N bond,19.5
N#CC1CCN(C(F)(F)F)C(=O)C1Cl + Cl -> N#CC1CCN(C(F)(F)F)C(=O)C1 + ClCl,reverse of the chlorination of a saturated carbon,24.8
C#N + CC1CCN(C(N)=O)C(=O)C1 -> N#CC1CCN(C(N)=O)C(=O)C1 + C,reverse of the exchange of groups with methane,-6.4
NC(=O)C1CCN(C(N)=O)C(=O)C1 -> N#CC1CCN(C(N)=O)C(=O)C1 + O,reverse of the addition of water to the C≡N bond,18.9
N#CC1CCN(C2CC2Cl)C(=O)C1 + Cl -> N#CC1CCN(C2CC2)C(=O)C1 + ClCl,reverse of the chlorination of a saturated carbon,27.0
CC(C)N1CCC(C#N)CC1=O -> N#CC1CCN(C2CC2)C(=O)C1 + [H][H],reverse of the opening of the three-membered ring with hydrogen,39.0
NCN1CCC(C(N)=O)CC1=O -> N#CC1CCN(CN)C(=O)C1 + O,reverse of the addition of water to the C≡N bond,18.9
N#CC1(Cl)CCN(CN)C(=O)C1 + Cl -> N#CC1CCN(CN)C(=O)C1 + ClCl,reverse of the chlorination of a saturated carbon,26.6